Calculated enthalpies of isomers of C8H13NO (gas phase, 298.15 K, from a machine-learned potential, ±0.02 eV)

isomer: enthalpy above the lowest of these (eV)
- C=CN1C[C@@H](CC)CC1=O: 0.000
- C=C[C@@H]1CCN(C)C(=O)C1: 0.273
- O=C1CCCCN1C1CC1: 0.609